**Conformers (computed, isolated molecules, atoms numbered as in the SMILES, hydrogens last, from a machine-learned potential, ±0.1 kcal/mol)**

**C[C@@H]1CC[C@@H](C[C@H](C[C@@H]2CCCC[C@@H]2[C@@H](C)CCl)C(N)=O)C1**

conformer: shape | ΔE (kcal/mol)
- 1: C4-C5-C6-C7 177°; C5-C6-C7-C8 177°; C6-C7-C8-C9 -179°; C7-C8-C9-C10 -61°; C13-C14-C15-C16 61°; C8 on C9 axial; C15 on C14 equatorial | 0.00
- 2: C4-C5-C6-C7 -64°; C5-C6-C7-C8 -71°; C6-C7-C8-C9 -178°; C7-C8-C9-C10 -54°; C13-C14-C15-C16 -33°; C8 on C9 axial; C15 on C14 equatorial | 3.44
- 3: C4-C5-C6-C7 49°; C5-C6-C7-C8 54°; C6-C7-C8-C9 172°; C7-C8-C9-C10 -58°; C13-C14-C15-C16 63°; C8 on C9 axial; C15 on C14 equatorial | 3.45
- 4: C4-C5-C6-C7 -71°; C5-C6-C7-C8 -170°; C6-C7-C8-C9 177°; C7-C8-C9-C10 -81°; C13-C14-C15-C16 76°; C8 on C9 equatorial; C15 on C14 axial | 5.34
- 5: C4-C5-C6-C7 -77°; C5-C6-C7-C8 -174°; C6-C7-C8-C9 176°; C7-C8-C9-C10 -80°; C13-C14-C15-C16 77°; C8 on C9 equatorial; C15 on C14 axial | 5.51

**C[C@@H]1CC[C@@H](C[C@H](C[C@@H]2CCCC[C@H]2[C@H](C)CCl)C(N)=O)C1**

- 1: C4-C5-C6-C7 -180°; C5-C6-C7-C8 -177°; C6-C7-C8-C9 170°; C7-C8-C9-C10 77°; C13-C14-C15-C16 60°; C8 on C9 equatorial; C15 on C14 equatorial | 0.00
- 2: C4-C5-C6-C7 -69°; C5-C6-C7-C8 -78°; C6-C7-C8-C9 165°; C7-C8-C9-C10 73°; C13-C14-C15-C16 61°; C8 on C9 equatorial; C15 on C14 equatorial | 0.34
- 3: C4-C5-C6-C7 -173°; C5-C6-C7-C8 -177°; C6-C7-C8-C9 -178°; C7-C8-C9-C10 -63°; C13-C14-C15-C16 72°; C8 on C9 equatorial; C15 on C14 equatorial | 0.36
- 4: C4-C5-C6-C7 177°; C5-C6-C7-C8 -178°; C6-C7-C8-C9 76°; C7-C8-C9-C10 -137°; C13-C14-C15-C16 53°; C8 on C9 equatorial; C15 on C14 equatorial | 0.86
- 5: C4-C5-C6-C7 -73°; C5-C6-C7-C8 -172°; C6-C7-C8-C9 168°; C7-C8-C9-C10 75°; C13-C14-C15-C16 62°; C8 on C9 equatorial; C15 on C14 equatorial | 1.09

**C#CCCC[C@@H](Cl)C(=C)C**

- 1: C2-C3-C4-C5 -64°; C3-C4-C5-C6 177°; C4-C5-C6-Cl7 177°; C5-C6-C8-C9 125° | 0.00
- 2: C2-C3-C4-C5 -55°; C3-C4-C5-C6 -59°; C4-C5-C6-Cl7 -179°; C5-C6-C8-C9 124° | 0.20
- 3: C2-C3-C4-C5 -63°; C3-C4-C5-C6 178°; C4-C5-C6-Cl7 65°; C5-C6-C8-C9 123° | 0.27
- 4: C2-C3-C4-C5 62°; C3-C4-C5-C6 178°; C4-C5-C6-Cl7 66°; C5-C6-C8-C9 123° | 0.58
- 5: C2-C3-C4-C5 -173°; C3-C4-C5-C6 -62°; C4-C5-C6-Cl7 -180°; C5-C6-C8-C9 124° | 0.82